Molecules in contact (calculated, gas phase, best geometry found, against the relaxed molecules far apart, ±0.1 kcal/mol)

pair,binding energy (kcal/mol)
CSCC(C)=O with CSC,4.5

23
CSCC(C)=O and CSC, binding energy 4.5 kcal/mol
C -0.324 -3.555 1.766
S -0.203 -2.047 2.743
C -0.527 -0.827 1.446
C 0.626 -0.823 0.473
C 1.840 -0.023 0.855
O 0.568 -1.467 -0.555
H -0.145 -4.381 2.451
H 0.418 -3.572 0.972
H -1.320 -3.650 1.339
H -1.452 -1.065 0.927
H -0.619 0.134 1.950
H 2.103 -0.198 1.897
H 2.672 -0.277 0.206
H 1.594 1.034 0.741
C 0.051 1.225 -2.473
S -1.049 1.578 -1.095
C -1.228 3.353 -1.327
H -0.433 1.461 -3.418
H 0.279 0.163 -2.433
H 0.976 1.793 -2.379
H -1.883 3.720 -0.541
H -0.265 3.853 -1.250
H -1.679 3.570 -2.294